## Conformers (calculated, gas phase, atoms numbered as in the SMILES, hydrogens last, ±0.1 kcal/mol)

### NC(=O)[C@@H]1CSCc2cn[nH]c21

conformer: shape | energy above the lowest (kcal/mol)
1: H13-N1-C2-O3 -163°; N1-C2-C4-C5 30° | 0.00
2: H13-N1-C2-O3 -175°; N1-C2-C4-C5 -8°; hydrogen bond N11-H···O3 2.15 Å | 1.21
3: H13-N1-C2-O3 6°; N1-C2-C4-C5 101° | 2.49
4: H13-N1-C2-O3 -12°; N1-C2-C4-C5 -158° | 3.02
5: H13-N1-C2-O3 -10°; N1-C2-C4-C5 -160° | 6.61

### NC(=O)[C@@H]1Cc2cccc(CO)c2C1

1: H15-N1-C2-O3 7°; N1-C2-C4-C5 -142°; C9-C10-C11-O12 111°; C10-C11-O12-H25 -53° | 0.00
2: H15-N1-C2-O3 3°; N1-C2-C4-C5 58°; C9-C10-C11-O12 -4°; C10-C11-O12-H25 177° | 1.16
3: H15-N1-C2-O3 -179°; N1-C2-C4-C5 -131°; C9-C10-C11-O12 110°; C10-C11-O12-H25 178° | 1.20
4: H15-N1-C2-O3 174°; N1-C2-C4-C5 60°; C9-C10-C11-O12 121°; C10-C11-O12-H25 173° | 1.26
5: H15-N1-C2-O3 166°; N1-C2-C4-C5 177°; C9-C10-C11-O12 -123°; C10-C11-O12-H25 -179° | 1.90

### NC(=O)[C@@H]1N[C@H]1C(=O)OC1CC1

1: H13-N1-C2-O3 169°; N1-C2-C4-N5 7°; N5-C6-C7-O8 18°; C6-C7-O9-C10 -178°; C7-O9-C10-C11 159° | 0.00
2: H13-N1-C2-O3 167°; N1-C2-C4-N5 8°; N5-C6-C7-O8 20°; C6-C7-O9-C10 -180°; C7-O9-C10-C11 -163° | 0.17
3: H13-N1-C2-O3 168°; N1-C2-C4-N5 8°; N5-C6-C7-O8 -156°; C6-C7-O9-C10 176°; C7-O9-C10-C11 -90° | 1.92